Electron affinities of radicals (calculated, isolated molecules, 298.15 K, ±2 kJ/mol):

radical: anion; electron affinity (kJ/mol)
CN(C)N1CC[C](C(=O)O)C1: CN(C)N1CC[C-](C(=O)O)C1; 152.9
CN(C)N1CCC(C([O])=O)C1: CN(C)N1CCC(C(=O)[O-])C1; 344.4
CN(C)N1CC[C](C(N)=O)C1: CN(C)N1CC[C-](C(N)=O)C1; 133.4
CN(C)N1CCC(C([NH])=O)C1: CN(C)N1CCC(C([NH-])=O)C1; 293.5
CN(C)N1CC[C](C=O)C1: CN(C)N1CC[C-](C=O)C1; 161.3